Reaction enthalpies from bond strengths, computed (isolated molecules, 298.15 K, bond dissociation enthalpies in kJ/mol, ±2 kJ/mol)

C(=CC1CC1c1cccs1)c1cccs1 + ClCl → Clc1ccc(C2CC2C=Cc2cccs2)s1 + Cl: ΔH -109 kJ/mol
  broken: C-H in C(=CC1CC1c1cccs1)c1cccs1 494, Cl-Cl in ClCl 242
  formed: C-Cl in Clc1ccc(C2CC2C=Cc2cccs2)s1 414, H-Cl in Cl 431

CP(C)c1ccc(CO)s1 + ClCl → Cl + CP(C)c1ccc(C(O)Cl)s1: ΔH -131 kJ/mol
  broken: H-C in CP(C)c1ccc(CO)s1 344, Cl-Cl in ClCl 242
  formed: H-Cl in Cl 431, C-Cl in CP(C)c1ccc(C(O)Cl)s1 286

C=CCC(=O)N(C)CC(F)(F)F + [H][H] → C=CCC(=O)N(C)C + FC(F)F: ΔH -16 kJ/mol
  broken: C-C in C=CCC(=O)N(C)CC(F)(F)F 380, H-H in [H][H] 435
  formed: C-H in C=CCC(=O)N(C)C 385, C-H in FC(F)F 446